# Computed deprotonation enthalpies (isolated molecules, 298.15 K, from a machine-learned potential, ±2 kJ/mol)

## CCCS(=O)(=O)NCN

ion formed,atom,deprotonation enthalpy (kJ/mol)
CCCS(=O)(=O)[N-]CN,N,1439.9
CC[CH-]S(=O)(=O)NCN,C,1533.2

## CCCS(=O)(=O)NCS

ion formed,atom,deprotonation enthalpy (kJ/mol)
CCCS(=O)(=O)NC[S-],S,1396.1
CCCS(=O)(=O)[N-]CS,N,1423.0
CC[CH-]S(=O)(=O)NCS,C,1520.1

## CCNS(=O)(=O)CC

ion formed,atom,deprotonation enthalpy (kJ/mol)
CC[N-]S(=O)(=O)CC,N,1454.7
C[CH-]S(=O)(=O)NCC,C,1553.8

## CCNS(=O)(=O)CC#N

ion formed,atom,deprotonation enthalpy (kJ/mol)
CC[N-]S(=O)(=O)CC#N,N,1401.8
CCNS(=O)(=O)[CH-]C#N,C,1413.8

## CCNS(=O)(=O)CC=O

ion formed,atom,deprotonation enthalpy (kJ/mol)
CCNS(=O)(=O)[CH-]C=O,C,1403.6
CC[N-]S(=O)(=O)CC=O,N,1416.5

## CCNS(=O)(=O)CCl

ion formed,atom,deprotonation enthalpy (kJ/mol)
CC[N-]S(=O)(=O)CCl,N,1425.9
CCNS(=O)(=O)[CH-]Cl,C,1498.4